Calculated deprotonation enthalpies (isolated molecules, 298.15 K, ±2 kJ/mol):

**CSCNS(=O)(=O)CCO**

ion formed	atom	deprotonation enthalpy (kJ/mol)
CSC[N-]S(=O)(=O)CCO	N	1402.0
CSCNS(=O)(=O)[CH-]CO	C	1485.6

**CSCNS(=O)(=O)CCc1ccccc1**

ion formed	atom	deprotonation enthalpy (kJ/mol)
CSC[N-]S(=O)(=O)CCc1ccccc1	N	1416.2
CSCNS(=O)(=O)[CH-]Cc1ccccc1	C	1509.1

**CSCNS(=O)(=O)CCl**

ion formed	atom	deprotonation enthalpy (kJ/mol)
CSC[N-]S(=O)(=O)CCl	N	1401.2
CSCNS(=O)(=O)[CH-]Cl	C	1483.8

**CSCNS(=O)(=O)CF**

ion formed	atom	deprotonation enthalpy (kJ/mol)
CSC[N-]S(=O)(=O)CF	N	1400.9
CSCNS(=O)(=O)[CH-]F	C	1519.0

**CSCNS(=O)(=O)CN**

ion formed	atom	deprotonation enthalpy (kJ/mol)
CSC[N-]S(=O)(=O)CN	N	1414.6
CSCNS(=O)(=O)C[NH-]	N	1519.7
CSCNS(=O)(=O)[CH-]N	C	1530.0

**CSCNS(=O)(=O)CNC(C)=O**

ion formed	atom	deprotonation enthalpy (kJ/mol)
CSC[N-]S(=O)(=O)CNC(C)=O	N	1402.4
CSCNS(=O)(=O)C[N-]C(C)=O	N	1408.0
[CH2-]C(=O)NCS(=O)(=O)NCSC	C	1473.9
CSCNS(=O)(=O)[CH-]NC(C)=O	C	1494.3

**CSCNS(=O)(=O)CO**

ion formed	atom	deprotonation enthalpy (kJ/mol)
CSC[N-]S(=O)(=O)CO	N	1406.5
CSCNS(=O)(=O)C[O-]	O	1437.0
CSCNS(=O)(=O)[CH-]O	C	1533.1

**CSCNS(=O)(=O)CS**

ion formed	atom	deprotonation enthalpy (kJ/mol)
CSCNS(=O)(=O)C[S-]	S	1381.2
CSC[N-]S(=O)(=O)CS	N	1406.3
CSCNS(=O)(=O)[CH-]S	C	1472.9

**CSCNS(=O)(=O)Cc1ccccc1**

ion formed	atom	deprotonation enthalpy (kJ/mol)
CSC[N-]S(=O)(=O)Cc1ccccc1	N	1417.0
CSCNS(=O)(=O)[CH-]c1ccccc1	C	1479.8

**CSCS(=O)(=O)NCBr**

ion formed	atom	deprotonation enthalpy (kJ/mol)
CS[CH-]S(=O)(=O)NCBr	C	1455.5

**CSCS(=O)(=O)NCC(C)(C)C**

ion formed	atom	deprotonation enthalpy (kJ/mol)
CSCS(=O)(=O)[N-]CC(C)(C)C	N	1432.4
CS[CH-]S(=O)(=O)NCC(C)(C)C	C	1487.5

**CSCS(=O)(=O)NCC(C)=O**

ion formed	atom	deprotonation enthalpy (kJ/mol)
CSCS(=O)(=O)[N-]CC(C)=O	N	1433.5
CSCS(=O)(=O)N[CH-]C(C)=O	C	1439.4
[CH2-]C(=O)CNS(=O)(=O)CSC	C	1460.4
CS[CH-]S(=O)(=O)NCC(C)=O	C	1466.9